Geometry, calculated (isolated molecules, Å, at the energy minimum)

32
C11H13F3N4O
C 1.60 1.87 1.20
F -3.21 -0.53 -0.96
C -1.07 -2.38 -0.83
C 0.24 -0.25 1.19
C 0.20 1.28 1.12
H 5.25 1.70 -1.44
N 3.54 1.31 -2.49
N 2.21 1.19 -2.44
C 1.60 1.40 -1.29
H -0.99 -1.48 -1.44
H -0.41 1.65 1.94
H 0.77 -0.55 2.10
C 2.31 1.70 -0.11
H 1.54 2.94 1.42
H -0.56 -3.25 -1.20
F -4.08 -1.30 0.86
C 4.18 1.62 -1.37
H -0.71 -2.92 1.28
F -4.49 -2.25 -1.03
H -0.47 2.83 -0.22
C -2.37 -2.59 -0.11
C -0.44 1.74 -0.18
H 0.81 -0.64 0.35
H 2.20 1.41 1.99
N 3.63 1.80 -0.16
C -3.52 -1.66 -0.32
C -1.15 -2.16 0.65
H -1.45 1.35 -0.29
N -1.10 -0.80 1.09
H -2.71 -3.61 0.04
O 0.27 1.25 -1.33
H -1.61 -0.69 1.96

Structure: FC(F)(F)[C@H]1C[C@H]1NC[C@@H]1COc2nncnc2C1

14
C4H7NO2
H -1.46 -0.10 -0.30
C -0.74 -0.28 0.50
H 2.18 -0.00 -1.08
H -0.26 1.89 -0.77
H 0.36 -2.23 0.88
H 0.72 1.71 -2.24
C 0.73 1.65 -1.15
C -1.26 -1.45 1.32
O -0.42 -2.49 1.40
O -2.33 -1.43 1.86
H 1.44 2.40 -0.80
H -0.75 0.60 1.14
C 1.20 0.29 -0.73
N 0.59 -0.57 -0.02

Structure: C/C=N\CC(=O)O

22
C8H10N2O2
C -0.68 -0.50 1.79
H -0.13 -0.29 -5.06
N -0.25 -0.03 -1.91
C -0.08 0.47 -4.28
H 1.41 1.21 2.70
H -1.87 0.17 -0.60
O 1.06 0.29 0.38
C -0.07 -0.33 2.97
H -1.24 -1.45 -0.73
C -0.07 -0.16 0.49
N 1.92 0.40 5.71
C -0.94 -0.40 -0.71
C 1.32 0.23 3.16
H 2.06 -0.40 2.66
H 0.96 0.66 -4.03
O -2.06 -0.35 -3.20
H -0.60 -0.61 3.87
C -0.89 -0.01 -3.10
C 1.67 0.33 4.58
H -0.54 1.38 -4.67
H 0.69 0.31 -1.80
H -1.68 -0.91 1.78

Structure: CC(=O)NCC(=O)/C=C\CC#N

23
C6H14O2Si
H -1.27 0.80 0.95
H 0.16 -2.24 3.82
C -0.77 -2.58 3.37
C 1.11 1.45 -2.88
H 0.86 2.09 -3.74
C 2.28 2.04 -2.09
H -0.88 2.54 -1.32
H -0.54 -3.49 2.83
C -1.30 -1.53 2.42
Si -0.43 1.24 -1.87
H 3.16 2.16 -2.72
C -1.00 -0.09 0.38
C -0.38 -1.12 1.29
O -0.05 0.23 -0.63
H -1.54 0.68 -2.66
H 1.38 0.48 -3.30
H -1.50 -2.78 4.14
H 2.55 1.39 -1.26
H -0.10 -2.01 0.72
O -2.40 -1.05 2.55
H 2.03 3.02 -1.68
H -1.92 -0.49 -0.06
H 0.55 -0.74 1.72

Structure: CC[SiH2]OCCC(C)=O

18
C5H7NO4S
N -2.75 0.69 0.61
O -3.79 0.58 -0.01
H 0.05 -0.65 -2.24
C -0.10 -0.13 -1.30
H 2.45 -2.18 1.44
H -1.80 0.74 -2.09
O -2.47 0.15 1.66
C 3.07 -1.77 0.65
O 0.92 -0.03 0.88
H 3.88 -2.46 0.41
H -2.21 2.38 -0.47
S 2.10 -1.59 -0.85
C -1.16 0.69 -1.22
O -0.75 2.01 0.83
H 3.47 -0.81 0.95
C -1.65 1.55 -0.07
H -0.14 1.28 1.08
C 0.90 -0.46 -0.26

Structure: CSC(=O)/C=C\[C@H](O)[N+](=O)[O-]

22
C9H8F4S
C 0.24 1.80 0.67
F -1.75 -1.90 -0.77
H 0.03 -2.24 1.16
C -0.10 2.46 -0.51
C -0.02 1.83 -1.74
F 1.03 -0.16 1.68
C 0.68 0.49 0.55
C -1.09 -3.02 -0.46
C 0.22 -2.75 0.22
C 0.17 2.46 2.02
H 1.14 2.45 2.51
H -0.16 3.49 1.92
H 0.45 -0.01 -2.77
H 0.69 -3.71 0.43
S 1.40 -1.82 -0.78
F -0.94 -3.72 -1.59
C 0.76 -0.18 -0.66
H -0.44 3.49 -0.45
F -1.89 -3.74 0.34
C 0.40 0.51 -1.82
H -0.53 1.93 2.67
H -0.30 2.35 -2.64

Structure: Cc1cccc(SCC(F)(F)F)c1F